## Computed vibrations (isolated molecules, harmonic)

### CC(=O)[C@@H]1O[C@H]1C(F)F, C5H6F2O2

Frequencies (harmonic, cm-1): 52, 88, 102, 119, 160, 248, 308, 418, 462, 499, 542, 590, 609, 808, 903, 936, 1009, 1019, 1090, 1117, 1132, 1143, 1191, 1245, 1280, 1311, 1373, 1398, 1404, 1466, 1479, 1518, 1779, 3054, 3108, 3123, 3155, 3161, 3174
Zero-point energy: 68.0 kcal/mol
Entropy at 298.15 K (vibrations below 60 cm^-1 counted as 60): 398.4 J/(mol K)
Rotational constants (GHz): 3.427, 0.870, 0.768

### COc1ccc(/C=C\N(C)CB(O)O)cc1, C11H16BNO3

Frequencies (harmonic, cm-1): 21, 42, 48, 70, 89, 110, 126, 167, 198, 226, 243, 271, 297, 305, 318, 344, 394, 426, 445, 464, 490, 520, 531, 576, 596, 643, 654, 703, 729, 769, 774, 803, 829, 831, 852, 896, 914, 952, 969, 987, 1026, 1030, 1053, 1067, 1083, 1128, 1135, 1158, 1183, 1194, 1213, 1220, 1241, 1259, 1268, 1290, 1333, 1338, 1358, 1411, 1436, 1449, 1455, 1462, 1480, 1482, 1502, 1507, 1514, 1518, 1553, 1618, 1659, 1686, 2968, 2991, 3022, 3055, 3089, 3090, 3115, 3146, 3159, 3169, 3176, 3194, 3206, 3219, 3804, 3856
Zero-point energy: 166.1 kcal/mol
Entropy at 298.15 K (vibrations below 60 cm^-1 counted as 60): 537.3 J/(mol K)
Rotational constants (GHz): 1.176, 0.211, 0.202

### CC(=O)NC[C@@H](C=O)C(=O)NCC(F)(F)F, C8H11F3N2O3

Frequencies (harmonic, cm-1): 21, 32, 46, 51, 57, 68, 81, 94, 138, 168, 194, 212, 257, 278, 324, 358, 373, 406, 474, 499, 524, 536, 544, 583, 622, 640, 658, 672, 714, 761, 836, 842, 861, 957, 979, 1008, 1019, 1056, 1061, 1115, 1127, 1164, 1207, 1208, 1233, 1262, 1280, 1303, 1318, 1338, 1344, 1402, 1412, 1430, 1435, 1478, 1479, 1481, 1495, 1552, 1592, 1736, 1742, 1756, 2998, 3029, 3060, 3086, 3088, 3141, 3143, 3155, 3156, 3558, 3649
Zero-point energy: 127.2 kcal/mol
Entropy at 298.15 K (vibrations below 60 cm^-1 counted as 60): 559.9 J/(mol K)
Rotational constants (GHz): 1.188, 0.219, 0.205

### Nc1ccc(-c2cc(-c3ccccc3)on2)cc1, C15H12N2O

Frequencies (harmonic, cm-1): 14, 20, 57, 64, 101, 164, 194, 227, 283, 292, 349, 391, 398, 404, 413, 418, 493, 509, 524, 594, 625, 633, 649, 670, 693, 702, 703, 742, 775, 804, 827, 837, 852, 857, 937, 954, 961, 966, 968, 983, 991, 1008, 1017, 1034, 1048, 1063, 1092, 1102, 1121, 1147, 1175, 1201, 1202, 1246, 1298, 1312, 1319, 1334, 1358, 1363, 1433, 1472, 1490, 1498, 1534, 1580, 1618, 1631, 1644, 1658, 1666, 1676, 3174, 3174, 3184, 3191, 3192, 3200, 3208, 3209, 3216, 3281, 3574, 3678
Zero-point energy: 148.2 kcal/mol
Entropy at 298.15 K (vibrations below 60 cm^-1 counted as 60): 503.3 J/(mol K)
Rotational constants (GHz): 1.815, 0.156, 0.144